Calculated positions (Å), relaxed molecules. Atoms in no particular order

atom  x (Å)  y (Å)  z (Å)
C1    1.38   0.68   0.13
H2    3.40   0.93   0.78
O3    -1.27  1.06   0.05
H4    2.33   1.83   -1.40
H5    1.95   0.17   -1.88
C6    -0.87  -0.08  0.15
H7    0.97   1.52   0.67
H8    -1.48  -1.97  -0.58
H9    0.66   1.39   -1.78
C10   1.59   1.04   -1.33
H11   -2.97  0.74   0.06
O12   -3.73  0.12   0.11
O13   0.42   -0.41  0.21
C14   -3.25  -1.12  0.22
C15   2.63   0.16   0.80
H16   2.44   -0.11  1.83
H17   -1.49  -1.85  1.15
C18   -1.74  -1.31  0.24
H19   3.01   -0.71  0.27
O20   -3.97  -2.08  0.29

Bonds of each atom but hydrogen, with their lengths:
C1: H7 1.08, C10 1.52, O13 1.45, C15 1.51
O3: C6 1.21
C6: O3 1.21, O13 1.33, C18 1.51
C10: C1 1.52, H4 1.08, H5 1.09, H9 1.09
O12: H11 0.98, C14 1.33
O13: C1 1.45, C6 1.33
C14: O12 1.33, C18 1.52, O20 1.20
C15: C1 1.51, H2 1.09, H16 1.08, H19 1.09
C18: C6 1.51, H8 1.08, C14 1.52, H17 1.09
O20: C14 1.20

Double bonds: O3=C6, C14=O20

SMILES: CC(C)OC(=O)CC(=O)O

Atoms in the order of the SMILES: C10, C1, C15, O13, C6, O3, C18, C14, O20, O12


atom  x (Å)  y (Å)  z (Å)
C1    0.86   -2.37  0.53
H2    2.08   0.58   -0.78
C3    0.82   -1.14  -0.37
H4    -1.31  -0.93  -0.52
H5    -1.76  1.69   2.31
H6    0.79   -0.75  -2.51
C7    0.84   -1.60  -1.83
H8    0.92   -2.10  1.59
H9    2.95   -0.85  -0.25
H10   -1.31  -0.90  1.87
H11   -0.03  -2.99  0.39
H12   1.74   -2.98  0.29
N13   -1.78  3.09   -0.32
C14   -1.68  1.19   1.34
H15   1.76   -2.15  -2.03
C16   -0.81  -0.07  1.38
O17   -0.38  1.27   -1.92
H18   0.10   0.14   1.94
H19   -2.69  0.96   0.99
H20   -1.43  3.26   -1.26
H21   2.06   0.10   0.93
C22   -0.48  -0.36  -0.09
C23   2.05   -0.27  -0.10
C24   -0.57  1.01   -0.75
H25   -1.71  3.96   0.19
H26   -0.04  2.40   0.71
H27   0.00   -2.25  -2.04
C28   -0.99  2.05   0.29

Bonds of each atom but hydrogen, with their lengths:
C1: C3 1.52, H8 1.10, H11 1.09, H12 1.10
C3: C1 1.52, C7 1.53, C22 1.54, C23 1.53
C7: C3 1.53, H6 1.09, H15 1.09, H27 1.08
N13: H20 1.02, H25 1.01, C28 1.44
C14: H5 1.09, C16 1.53, H19 1.09, C28 1.52
C16: H10 1.09, C14 1.53, H18 1.09, C22 1.53
O17: C24 1.21
C22: C3 1.54, H4 1.09, C16 1.53, C24 1.52
C23: H2 1.09, C3 1.53, H9 1.08, H21 1.09
C24: O17 1.21, C22 1.52, C28 1.53
C28: N13 1.44, C14 1.52, C24 1.53, H26 1.10

Double bond: O17=C24

C28 [C@H]: H26, N13, C24 anticlockwise seen from C14

SMILES: CC(C)(C)[C@H]1CC[C@H](N)C1=O

Atoms in the order of the SMILES: C23, C3, C1, C7, C22, C16, C14, C28, N13, C24, O17


atom  x (Å)  y (Å)  z (Å)
H1    -1.94  0.59   0.62
C2    0.20   0.46   0.72
C3    1.36   -0.09  0.18
C4    0.03   -1.20  -1.46
H5    2.32   0.15   0.62
C6    1.27   -0.93  -0.92
C7    -1.13  -0.67  -0.92
F8    -0.06  -2.02  -2.52
O9    -0.84  1.81   2.28
C10   -1.05  0.17   0.18
H11   -2.08  -0.92  -1.36
H12   2.16   -1.36  -1.37
O13   0.41   1.26   1.81
H14   -0.66  2.75   2.15

Bonds of each atom but hydrogen, with their lengths:
C2: C3 1.39, C10 1.39, O13 1.37
C3: C2 1.39, H5 1.08, C6 1.39
C4: C6 1.38, C7 1.38, F8 1.34
C6: C3 1.39, C4 1.38, H12 1.09
C7: C4 1.38, C10 1.39, H11 1.08
F8: C4 1.34
O9: O13 1.44, H14 0.97
C10: H1 1.08, C2 1.39, C7 1.39
O13: C2 1.37, O9 1.44

Aromatic bonds: C2:C3, C2:C10, C3:C6, C4:C6, C4:C7, C7:C10

SMILES: OOc1ccc(F)cc1

Atoms in the order of the SMILES: O9, O13, C2, C10, C7, C4, F8, C6, C3


atom  x (Å)  y (Å)  z (Å)
C1    0.75   1.54   -0.24
H2    -0.75  0.40   1.75
C3    0.82   -2.67  -0.95
C4    -0.20  2.16   0.69
N5    -2.42  1.26   0.70
H6    -3.17  0.88   1.26
C7    1.31   -2.18  0.25
C8    0.32   -1.81  -1.92
H9    -0.50  3.19   0.48
H10   -2.28  0.63   -0.08
O11   1.18   2.01   1.03
H12   -1.42  1.89   2.41
Cl13  0.83   -4.37  -1.24
C14   0.79   0.07   -0.47
H15   1.09   2.14   -1.07
H16   1.67   -0.41  1.42
H17   -0.06  0.23   -2.44
C18   1.29   -0.81  0.49
C19   -1.19  1.36   1.48
C20   0.31   -0.44  -1.68
H21   -0.05  -2.21  -2.86
H22   1.70   -2.86  0.99

Bonds of each atom but hydrogen, with their lengths:
C1: C4 1.47, O11 1.42, C14 1.49, H15 1.08
C3: C7 1.39, C8 1.39, Cl13 1.72
C4: C1 1.47, H9 1.09, O11 1.43, C19 1.50
N5: H6 1.01, H10 1.01, C19 1.46
C7: C3 1.39, C18 1.39, H22 1.08
C8: C3 1.39, C20 1.39, H21 1.09
O11: C1 1.42, C4 1.43
Cl13: C3 1.72
C14: C1 1.49, C18 1.39, C20 1.40
C18: C7 1.39, C14 1.39, H16 1.08
C19: H2 1.09, C4 1.50, N5 1.46, H12 1.09
C20: C8 1.39, C14 1.40, H17 1.08

Aromatic bonds: C3:C7, C3:C8, C7:C18, C8:C20, C14:C18, C14:C20

SMILES: NC[C@H]1O[C@H]1c1ccc(Cl)cc1

Atoms in the order of the SMILES: N5, C19, C4, O11, C1, C14, C18, C7, C3, Cl13, C8, C20


atom  x (Å)  y (Å)  z (Å)
O1    -0.50  0.75   1.14
O2    0.06   -2.54  0.10
H3    3.41   -0.18  -0.79
C4    1.41   0.27   -1.37
H5    2.19   -0.58  0.42
H6    -2.51  -1.87  1.56
H7    2.11   1.98   -0.25
O8    0.72   -0.15  -2.27
H9    -2.50  0.41   0.74
H10   -0.90  -1.70  2.27
C11   -1.54  -1.38  1.45
Si12  -0.34  1.94   0.02
C13   -1.73  0.13   1.46
H14   -2.05  0.46   2.45
C15   1.28   1.69   -0.88
H16   -0.93  -1.44  -1.67
H17   -1.48  1.88   -0.91
H18   2.35   -1.61  -1.01
H19   1.24   2.36   -1.75
C20   2.41   -0.59  -0.65
O21   -1.50  -1.29  -0.90
H22   -0.31  3.27   0.67
C23   -0.90  -1.82  0.17

Bonds of each atom but hydrogen, with their lengths:
O1: Si12 1.64, C13 1.41
O2: C23 1.20
C4: O8 1.21, C15 1.51, C20 1.50
O8: C4 1.21
C11: H6 1.09, H10 1.09, C13 1.52, C23 1.50
Si12: O1 1.64, C15 1.87, H17 1.47, H22 1.48
C13: O1 1.41, H9 1.09, C11 1.52, H14 1.09
C15: C4 1.51, H7 1.08, Si12 1.87, H19 1.10
C20: H3 1.09, C4 1.50, H5 1.09, H18 1.08
O21: H16 0.97, C23 1.34
C23: O2 1.20, C11 1.50, O21 1.34

Double bonds: O2=C23, C4=O8

SMILES: CC(=O)C[SiH2]OCCC(=O)O

Atoms in the order of the SMILES: C20, C4, O8, C15, Si12, O1, C13, C11, C23, O2, O21


atom  x (Å)  y (Å)  z (Å)
C1    1.67   0.00   3.26
N2    -2.61  1.66   -3.36
C3    -2.12  0.22   -1.27
O4    -3.28  -0.08  -0.63
C5    1.62   -0.40  0.62
C6    -0.96  -0.23  -0.79
C7    0.33   0.05   -1.45
H8    2.43   -0.15  -1.32
H9    1.14   0.91   3.52
H10   -4.02  0.32   -1.10
H11   1.54   -1.65  -1.07
C12   1.64   -0.22  1.81
H13   1.20   -0.83  3.78
C14   1.56   -0.58  -0.83
H15   -0.97  -0.82  0.12
O16   0.41   0.72   -2.46
C17   -2.28  1.02   -2.45
H18   2.69   0.09   3.61

Bonds of each atom but hydrogen, with their lengths:
C1: H9 1.08, C12 1.47, H13 1.09, H18 1.08
N2: C17 1.16
C3: O4 1.36, C6 1.33, C17 1.43
O4: C3 1.36, H10 0.96
C5: C12 1.20, C14 1.46
C6: C3 1.33, C7 1.48, H15 1.08
C7: C6 1.48, C14 1.51, O16 1.21
C12: C1 1.47, C5 1.20
C14: C5 1.46, C7 1.51, H8 1.09, H11 1.10
O16: C7 1.21
C17: N2 1.16, C3 1.43

Double bonds: C3=C6, C7=O16
Triple bonds: N2#C17, C5#C12

C6=C3 E: C7 and O4 on opposite sides

SMILES: CC#CCC(=O)/C=C(/O)C#N

Atoms in the order of the SMILES: C1, C12, C5, C14, C7, O16, C6, C3, O4, C17, N2


atom  x (Å)  y (Å)  z (Å)
H1    0.07   2.54   -1.23
H2    1.11   -0.03  0.49
H3    0.19   -1.74  -1.77
H4    0.60   -0.61  -3.05
H5    1.69   -0.82  -1.68
H6    -2.10  1.17   -1.16
O7    -1.49  1.74   1.25
H8    -1.59  0.63   -2.76
C9    0.64   -0.78  -1.97
C10   -1.54  0.40   -1.70
C11   0.60   1.68   -1.64
H12   1.63   1.72   -1.27
H13   -1.07  -2.18  2.62
C14   -0.08  0.36   -1.25
C15   -0.43  -1.37  2.27
C16   0.05   0.14   0.28
H17   -0.57  -1.92  0.20
C18   -0.35  1.39   1.03
H19   -2.03  -0.55  -1.54
H20   -0.65  -0.51  2.91
C21   2.12   -2.07  2.59
O22   0.71   2.10   1.46
H23   -1.82  -0.80  0.75
H24   3.14   -2.35  2.71
H25   0.62   1.78   -2.72
H26   0.34   2.88   1.91
C27   -0.76  -1.04  0.82
C28   0.97   -1.76  2.46

Bonds of each atom but hydrogen, with their lengths:
O7: C18 1.21
C9: H3 1.08, H4 1.09, H5 1.09, C14 1.53
C10: H6 1.09, H8 1.09, C14 1.53, H19 1.08
C11: H1 1.09, H12 1.10, C14 1.54, H25 1.08
C14: C9 1.53, C10 1.53, C11 1.54, C16 1.55
C15: H13 1.09, H20 1.09, C27 1.52, C28 1.47
C16: H2 1.09, C14 1.55, C18 1.51, C27 1.53
C18: O7 1.21, C16 1.51, O22 1.35
C21: H24 1.06, C28 1.20
O22: C18 1.35, H26 0.97
C27: C15 1.52, C16 1.53, H17 1.09, H23 1.09
C28: C15 1.47, C21 1.20

Double bond: O7=C18
Triple bond: C21#C28

C16 [C@H]: H2, C18, C14 anticlockwise seen from C27

SMILES: C#CCC[C@H](C(=O)O)C(C)(C)C

Atoms in the order of the SMILES: C21, C28, C15, C27, C16, C18, O7, O22, C14, C11, C9, C10


atom  x (Å)  y (Å)  z (Å)
H1    -1.94  1.04   -0.80
F2    1.22   -0.90  1.36
C3    0.00   0.10   -0.42
H4    -0.84  0.06   1.47
H5    1.31   -1.56  -0.55
N6    -0.82  0.49   0.56
O7    -0.24  0.36   -1.60
O8    -2.04  1.03   0.17
H9    2.11   0.00   -0.21
C10   1.25   -0.62  0.01

Bonds of each atom but hydrogen, with their lengths:
F2: C10 1.38
C3: N6 1.34, O7 1.23, C10 1.51
N6: C3 1.34, H4 1.01, O8 1.39
O7: C3 1.23
O8: H1 0.98, N6 1.39
C10: F2 1.38, C3 1.51, H5 1.10, H9 1.08

Double bond: C3=O7

SMILES: O=C(CF)NO

Atoms in the order of the SMILES: O7, C3, C10, F2, N6, O8